Tautomers (calculated, gas phase, 298.15 K, ±0.6 kcal/mol)

| tautomer A | tautomer B | ΔH (A to B) (kcal/mol) | ΔG (A to B) (kcal/mol) |
| --- | --- | --- | --- |
| C=C(O)C(OC(F)(F)F)c1ccccc1 | CC(=O)C(OC(F)(F)F)c1ccccc1 | -12.3 | -12.7 |
| CC(O)=C(OC(F)(F)F)c1ccccc1 | CC(=O)C(OC(F)(F)F)c1ccccc1 | -7.1 | -7.5 |
| C=C(O)C(c1ccccc1)C(C)(C)C | CC(=O)C(c1ccccc1)C(C)(C)C | -13.2 | -13.9 |
| CC(O)=C(c1ccccc1)C(C)(C)C | CC(=O)C(c1ccccc1)C(C)(C)C | -12.7 | -12.9 |
| CC(O)=C(c1ccccc1)c1ccc(C)cc1 | CC(=O)C(c1ccccc1)c1ccc(C)cc1 | -4.0 | -4.6 |
| C=C(O)C(c1ccccc1)c1ccc(C)cc1 | CC(=O)C(c1ccccc1)c1ccc(C)cc1 | -10.9 | -11.6 |
| CC(O)=CC(Br)c1ccccc1 | CC(=O)CC(Br)c1ccccc1 | -8.3 | -8.6 |
| C=C(O)CC(Br)c1ccccc1 | CC(=O)CC(Br)c1ccccc1 | -10.9 | -11.4 |
| C=C(O)CC(c1ccccc1)[N+](=O)[O-] | CC(=O)CC(c1ccccc1)[N+](=O)[O-] | -11.8 | -12.3 |
| CC(O)=CC(c1ccccc1)=[N+]([O-])O | CC(=O)CC(c1ccccc1)[N+](=O)[O-] | -11.8 | -13.1 |
| C=C(O)CC(c1ccccc1)=[N+]([O-])O | CC(=O)CC(c1ccccc1)[N+](=O)[O-] | -19.6 | -21.1 |
| CC(=O)CC(c1ccccc1)=[N+]([O-])O | CC(=O)CC(c1ccccc1)[N+](=O)[O-] | -10.4 | -10.7 |
| CC(O)=NC(c1ccccc1)N(C)C | CC(=O)NC(c1ccccc1)N(C)C | -9.3 | -10.6 |
| C=C(O)NC(c1ccccc1)N(C)C | CC(=O)NC(c1ccccc1)N(C)C | -22.3 | -23.8 |
| CC(O)=NC(c1ccccc1)S(C)(=O)=O | CC(=O)NC(c1ccccc1)S(C)(=O)=O | -10.3 | -11.2 |
| C=C(O)NC(c1ccccc1)S(C)(=O)=O | CC(=O)NC(c1ccccc1)S(C)(=O)=O | -24.0 | -25.3 |
| CC(=O)NC(c1ccccc1)=[N+]([O-])O | CC(=O)NC(c1ccccc1)[N+](=O)[O-] | -12.0 | -12.1 |
| C=C(O)NC(c1ccccc1)[N+](=O)[O-] | CC(=O)NC(c1ccccc1)[N+](=O)[O-] | -23.0 | -24.0 |
| CC(O)=NC(c1ccccc1)[N+](=O)[O-] | CC(=O)NC(c1ccccc1)[N+](=O)[O-] | -12.9 | -14.3 |
| CC(O)=NC(c1ccccc1)=[N+]([O-])O | CC(=O)NC(c1ccccc1)[N+](=O)[O-] | -16.2 | -17.8 |
| CC(O)=NCc1ccccc1 | CC(=O)NCc1ccccc1 | -13.5 | -13.9 |
| C=C(O)NCc1ccccc1 | CC(=O)NCc1ccccc1 | -24.5 | -25.2 |
| C=C(O)OC(C)c1ccccc1 | CC(=O)OC(C)c1ccccc1 | -25.6 | -26.3 |
| C=C(O)OC(c1ccccc1)N(C)C | CC(=O)OC(c1ccccc1)N(C)C | -25.7 | -27.2 |
| C=C(O)OC(c1ccccc1)c1ccc(F)cc1 | CC(=O)OC(c1ccccc1)c1ccc(F)cc1 | -26.2 | -26.9 |